Proton affinities of C=C(C)CC(=O)OC(C)Cc1ccccc1, calculated (gas phase, 298.15 K, ±0.6 kcal/mol)

ion formed	atom	proton affinity (kcal/mol)
C=C(C)CC(=[OH+])OC(C)Cc1ccccc1	O	211.0
C=C(C)CC(=O)[OH+]C(C)Cc1ccccc1	O	194.9